Bond lengths and angles of CO/C(CNC(C)=O)=N\CN(C)C, calculated (gas phase, atoms numbered as in the SMILES, hydrogens last)

bond: length (Å)
- C1-O2: 1.426
- O2-C3: 1.355
- C3-C4: 1.504
- C4-N5: 1.434
- N5-C6: 1.353
- C6-C7: 1.507
- C6=O8: 1.222
- C3=N9: 1.264
- N9-C10: 1.447
- C10-N11: 1.447
- N11-C12: 1.452
- N11-C13: 1.450

angle: value (degrees)
- C1-O2-C3: 119.4
- O2-C3-C4: 118.2
- O2-C3-N9: 121.1
- C4-C3-N9: 120.7
- C3-C4-N5: 109.3
- C4-N5-C6: 120.3
- N5-C6-C7: 115.7
- N5-C6-O8: 121.7
- C7-C6-O8: 122.6
- C3-N9-C10: 117.7
- N9-C10-N11: 110.1
- C10-N11-C12: 110.8
- C10-N11-C13: 109.5
- C12-N11-C13: 110.2